Calculated enthalpies of isomers of C10H17F2NO (gas phase, 298.15 K, ±0.2 kcal/mol):

isomer: ΔH relative to the lowest isomer listed (kcal/mol)
FC(F)[C@@H]1CCC[C@H]2CCCO[C@@H]2N1: 0.0
FC(F)[C@@H]1CCC[C@@H]2CCCO[C@H]2N1: 0.9
FC(F)[C@@H]1CCC[C@H]2CCCO[C@H]2N1: 1.0
FC(F)[C@@H]1CCC[C@@H]2CCCO[C@@H]2N1: 1.7